Enthalpies of isomers, computed (gas phase, 298.15 K)

C8H8ClN (±0.5 kcal/mol)

| isomer | enthalpy above the lowest of these (kcal/mol) |
| --- | --- |
| Cl[C@H]1Cc2ccncc2C1 | 0.0 |
| C=CNc1ccccc1Cl | 13.8 |
| C/C=C/c1ccncc1Cl | 14.7 |
| Clc1cccnc1C1CC1 | 21.6 |

C15H18O (±0.3 kcal/mol)

| isomer | enthalpy above the lowest of these (kcal/mol) |
| --- | --- |
| C=CC[C@H](/C=C/c1ccc(C)cc1)OC=C | 0.0 |
| C=CC[C@H](/C=C\c1ccc(C)cc1)OC=C | 0.7 |

C7H16N2 (±0.19 kcal/mol)

| isomer | enthalpy above the lowest of these (kcal/mol) |
| --- | --- |
| CC(C)(C)[C@H]1N[C@@H]1CN | 0.0 |
| CC(C)(C)[C@H]1N[C@H]1CN | 4.0 |

C12H12N2O2 (±0.7 kcal/mol)

| isomer | enthalpy above the lowest of these (kcal/mol) |
| --- | --- |
| C=C[C@H]1C(=O)NC(=O)[C@@H]1c1ccc(N)cc1 | 0.0 |
| C=C(C)[C@H]1C(=O)NC(=O)[C@@H]1c1ccncc1 | 4.2 |
| Cc1ccc(NC(=O)Nc2ccco2)cc1 | 10.5 |
| O=C(NCc1ccccc1)Nc1ccco1 | 14.0 |
| C=C(C)N[C@H](C(=O)O)c1ccc(C#N)cc1 | 14.5 |
| C=C(C)[C@H](Nc1ccc(C#N)cc1)C(=O)O | 15.3 |
| N#Cc1ccc(N[C@H](C(=O)O)C2CC2)cc1 | 23.3 |
| N#Cc1ccc(COC(=N)C[C@H]2CO2)cc1 | 52.3 |

C8H7ClN2 (±0.5 kcal/mol)

| isomer | enthalpy above the lowest of these (kcal/mol) |
| --- | --- |
| Cc1nc2ccc(Cl)cc2[nH]1 | 0.0 |
| Nc1ccc2c(Cl)c[nH]c2c1 | 9.9 |
| N#CC[C@H](Cl)c1ccncc1 | 23.3 |
| N=C=NCc1ccc(Cl)cc1 | 30.6 |
| CC(=[N+]=[N-])c1ccc(Cl)cc1 | 46.9 |
| [N-]=[N+]=CCc1ccc(Cl)cc1 | 53.6 |

C12H14N2 (±0.2 kcal/mol)

| isomer | enthalpy above the lowest of these (kcal/mol) |
| --- | --- |
| Cc1ccc(CN(C)/C=C/C#N)cc1 | 0.0 |
| Cc1ccc(CN(C)/C=C\C#N)cc1 | 1.4 |

C6H10FNO2 (±0.5 kcal/mol)

| isomer | enthalpy above the lowest of these (kcal/mol) |
| --- | --- |
| CN(C)C(=O)CCC(=O)F | 0.0 |
| CN(C)C(=O)CC(=O)CF | 19.2 |
| CN(C)[C@H]1C[C@H](F)C(=O)O1 | 21.2 |

C10H20O2Si (±0.2 kcal/mol)

| isomer | enthalpy above the lowest of these (kcal/mol) |
| --- | --- |
| C[Si](C)(C)[C@@H]1CC[C@@H](C(=O)O)CC1 | 0.0 |
| C[Si](C)(C)[C@@H]1CC[C@H](C(=O)O)CC1 | 0.5 |